Bond lengths and angles, calculated (isolated molecules, atoms numbered as in the SMILES, hydrogens last)

C[C@H](c1nnns1)[C@H]1CNCC[C@H](CC(=O)c2ccccn2)C1

bond: length (Å)
- C1-C2: 1.526
- C2-C3: 1.500
- C3:N4: 1.312
- N4:N5: 1.356
- N5:N6: 1.278
- N6:S7: 1.677
- C2-C8: 1.549
- C8-C9: 1.556
- C9-N10: 1.454
- N10-C11: 1.462
- C11-C12: 1.522
- C12-C13: 1.529
- C13-C14: 1.529
- C14-C15: 1.511
- C15=O16: 1.215
- C15-C17: 1.504
- C17:C18: 1.393
- C18:C19: 1.386
- C19:C20: 1.388
- C20:C21: 1.389
- C21:N22: 1.334
- C13-C23: 1.539
- S7:C3: 1.701
- C23-C8: 1.527
- N22:C17: 1.339
- C1-H24: 1.087
- C1-H25: 1.089
- C1-H26: 1.089
- C2-H27: 1.094
- C8-H28: 1.094
- C9-H29: 1.091
- C9-H30: 1.099
- N10-H31: 1.009
- C11-H32: 1.099
- C11-H33: 1.092
- C12-H34: 1.092
- C12-H35: 1.094
- C13-H36: 1.092
- C14-H37: 1.089
- C14-H38: 1.095
- C18-H39: 1.079
- C19-H40: 1.080
- C20-H41: 1.080
- C21-H42: 1.082
- C23-H43: 1.092
- C23-H44: 1.087

angle: value (degrees)
- C1-C2-C3: 110.7
- C1-C2-C8: 113.1
- C3-C2-C8: 110.1
- C2-C3-N4: 124.6
- C2-C3-S7: 124.7
- N4-C3-S7: 110.7
- C3-N4-N5: 111.8
- N4-N5-N6: 116.0
- N5-N6-S7: 110.6
- N6-S7-C3: 90.8
- C2-C8-C9: 109.8
- C2-C8-C23: 112.0
- C9-C8-C23: 112.2
- C8-C9-N10: 112.8

C[C@H](c1nnns1)[C@H]1CNCC[C@@H](CC(=O)c2ccccn2)C1

bond: length (Å)
- C1-C2: 1.527
- C2-C3: 1.501
- C3:N4: 1.313
- N4:N5: 1.355
- N5:N6: 1.278
- N6:S7: 1.677
- C2-C8: 1.548
- C8-C9: 1.538
- C9-N10: 1.454
- N10-C11: 1.459
- C11-C12: 1.522
- C12-C13: 1.525
- C13-C14: 1.541
- C14-C15: 1.502
- C15=O16: 1.216
- C15-C17: 1.506
- C17:C18: 1.393
- C18:C19: 1.386
- C19:C20: 1.389
- C20:C21: 1.390
- C21:N22: 1.334
- C13-C23: 1.532
- S7:C3: 1.700
- C23-C8: 1.531
- N22:C17: 1.338
- C1-H24: 1.089
- C1-H25: 1.087
- C1-H26: 1.090
- C2-H27: 1.093
- C8-H28: 1.095
- C9-H29: 1.091
- C9-H30: 1.099
- N10-H31: 1.009
- C11-H32: 1.100
- C11-H33: 1.090
- C12-H34: 1.093
- C12-H35: 1.093
- C13-H36: 1.096
- C14-H37: 1.090
- C14-H38: 1.089
- C18-H39: 1.080
- C19-H40: 1.081
- C20-H41: 1.080
- C21-H42: 1.082
- C23-H43: 1.092
- C23-H44: 1.094

angle: value (degrees)
- C1-C2-C3: 110.5
- C1-C2-C8: 112.4
- C3-C2-C8: 111.7
- C2-C3-N4: 123.7
- C2-C3-S7: 125.6
- N4-C3-S7: 110.7
- C3-N4-N5: 111.9
- N4-N5-N6: 115.9
- N5-N6-S7: 110.7
- N6-S7-C3: 90.8
- C2-C8-C9: 111.1
- C2-C8-C23: 111.6
- C9-C8-C23: 114.2
- C8-C9-N10: 112.8

C[C@H](c1nnns1)[C@@H]1CNCC[C@H](CC(=O)c2ccccn2)C1

bond: length (Å)
- C1-C2: 1.527
- C2-C3: 1.499
- C3:N4: 1.312
- N4:N5: 1.357
- N5:N6: 1.277
- N6:S7: 1.680
- C2-C8: 1.550
- C8-C9: 1.534
- C9-N10: 1.462
- N10-C11: 1.459
- C11-C12: 1.521
- C12-C13: 1.530
- C13-C14: 1.522
- C14-C15: 1.508
- C15=O16: 1.215
- C15-C17: 1.504
- C17:C18: 1.393
- C18:C19: 1.386
- C19:C20: 1.389
- C20:C21: 1.390
- C21:N22: 1.334
- C13-C23: 1.535
- S7:C3: 1.701
- C23-C8: 1.527
- N22:C17: 1.337
- C1-H24: 1.087
- C1-H25: 1.089
- C1-H26: 1.086
- C2-H27: 1.094
- C8-H28: 1.095
- C9-H29: 1.098
- C9-H30: 1.090
- N10-H31: 1.009
- C11-H32: 1.101
- C11-H33: 1.091
- C12-H34: 1.094
- C12-H35: 1.094
- C13-H36: 1.095
- C14-H37: 1.094
- C14-H38: 1.093
- C18-H39: 1.079
- C19-H40: 1.080
- C20-H41: 1.080
- C21-H42: 1.082
- C23-H43: 1.092
- C23-H44: 1.092

angle: value (degrees)
- C1-C2-C3: 110.3
- C1-C2-C8: 114.4
- C3-C2-C8: 109.6
- C2-C3-N4: 124.2
- C2-C3-S7: 124.9
- N4-C3-S7: 110.8
- C3-N4-N5: 111.8
- N4-N5-N6: 116.1
- N5-N6-S7: 110.6
- N6-S7-C3: 90.8
- C2-C8-C9: 112.9
- C2-C8-C23: 109.5
- C9-C8-C23: 113.5
- C8-C9-N10: 113.3